Bonds broken and formed, calculated (isolated molecules, 298.15 K, bond dissociation enthalpies in kcal/mol, ±0.6 kcal/mol):

COS(=O)(=O)OCc1ccc(N)cc1 + OO → COS(=O)(=O)O + Nc1ccc(COO)cc1: ΔH -1.7 kcal/mol
  broken: S-O in COS(=O)(=O)OCc1ccc(N)cc1 86.8, O-O in OO 50.1
  formed: S-O in COS(=O)(=O)O 93.4, O-O in Nc1ccc(COO)cc1 45.2

COS(=O)(=O)OCc1ccccc1 + C → CS(=O)(=O)OCc1ccccc1 + CO: ΔH 6.0 kcal/mol
  broken: S-O in COS(=O)(=O)OCc1ccccc1 84.9, C-H in C 104.7
  formed: S-C in CS(=O)(=O)OCc1ccccc1 78.9, O-H in CO 104.7